Geometry, computed (gas phase, Å, at the energy minimum)

**CNc1c(P(C)C)ccc2c1[C@H](NO)[C@@H](C)C[C@@]2(C(C)=O)P(C)C, C18H30N2O2P2**

Rotational constants (GHz): 0.308, 0.154, 0.129

54
CNc1c(P(C)C)ccc2c1[C@H](NO)[C@@H](C)C[C@@]2(C(C)=O)P(C)C
H 2.37 0.61 2.53
H -1.45 -2.19 -2.62
C 1.10 -2.11 -1.23
H -0.10 -0.59 3.18
H -3.80 3.13 0.59
H -2.30 0.65 4.30
C -2.11 -0.09 3.52
H 0.10 -2.16 1.56
H 0.56 -1.87 -5.32
H 1.71 -2.67 -1.93
H -4.37 3.71 2.16
H 0.66 -2.87 -3.86
C 2.66 1.36 -1.72
C 0.86 -1.46 1.19
H -0.44 1.62 -2.11
H 2.01 -1.79 -4.31
H 3.67 1.59 -2.05
H -1.73 2.94 -0.52
C -3.82 2.92 1.66
H 2.68 -1.67 0.12
H 2.64 -4.12 -0.14
C 1.72 -2.19 0.15
H -2.18 -1.09 3.97
C 0.14 -0.23 0.68
C 0.92 -1.90 -4.29
N -0.81 0.07 2.90
H 2.19 -1.95 2.65
C -0.49 1.31 -1.07
P -2.13 2.81 2.38
C -1.32 1.69 1.17
H -2.05 -0.53 -2.40
C 0.99 -0.66 -1.68
C -1.48 4.44 1.81
H -1.69 4.65 0.76
H -2.90 -0.01 2.77
C 1.95 -3.64 0.55
C 0.21 0.17 -0.66
C -1.22 2.05 -0.17
O 3.28 -0.85 -2.32
C -0.67 0.51 1.59
H 1.93 1.96 -2.27
P 0.17 -0.49 -3.39
H 2.55 1.60 -0.66
H 2.38 -3.74 1.55
O 2.65 -0.17 2.04
H -1.94 5.22 2.42
H -4.34 1.98 1.82
C 2.40 -0.10 -1.93
H -2.02 -1.26 -4.01
C -1.49 -1.19 -3.06
H -0.41 4.47 1.98
N 1.64 -1.13 2.40
H 0.10 -2.56 -1.20
H 1.01 -4.19 0.54

**CNc1c(P(C)C)cn(C(F)(F)F)c1SC, C9H14F3N2PS**

Rotational constants (GHz): 0.582, 0.320, 0.237

30
CNc1c(P(C)C)cn(C(F)(F)F)c1SC
F 1.76 3.34 -0.90
C 0.40 1.00 1.19
N 1.22 1.42 0.17
N 0.16 -1.75 -1.14
H -0.25 -3.15 0.38
H -2.11 1.00 2.59
H -0.99 0.29 3.78
H 0.11 0.77 -3.44
H 1.44 -3.13 -0.13
H -3.56 -1.67 1.22
C 0.41 -3.03 -0.48
F 3.29 2.35 0.23
P -1.28 -1.21 1.88
H 1.52 1.31 -4.38
H 0.88 2.34 -3.09
H 0.19 -3.83 -1.19
C -0.11 -0.24 0.88
H 0.23 1.62 2.05
C 1.05 1.32 -3.40
C 1.99 2.60 0.19
F 1.67 3.33 1.25
H -2.64 -0.32 3.66
C 0.45 -0.61 -0.39
S 2.20 0.49 -2.27
H -3.00 -0.15 0.49
H 0.67 -1.70 -2.01
H -2.46 -1.71 -0.17
C 1.27 0.42 -0.81
C -1.80 0.08 3.08
C -2.72 -1.17 0.74

**CNc1c(P(C)C)ncc2nncnc12, C9H12N5P**

Rotational constants (GHz): 1.012, 0.384, 0.302

27
CNc1c(P(C)C)ncc2nncnc12
H 0.27 -0.70 2.15
N -0.88 -1.14 -3.37
H -0.47 -3.38 1.37
H 2.79 2.98 1.65
H 0.13 3.90 2.08
P 0.78 1.63 1.59
C -0.23 3.14 1.38
H -0.21 1.36 -3.10
H -0.76 -2.51 2.89
N -1.17 -2.41 -3.40
H 3.10 1.42 0.89
C -0.47 -1.32 -1.00
H -1.31 -4.16 -2.32
N 0.03 -1.33 1.40
H 2.27 2.70 -0.03
C -0.17 0.80 -2.18
H -1.27 2.92 1.61
N 0.20 1.39 -1.07
C 2.39 2.24 0.95
H -1.85 -2.30 1.51
C -1.08 -3.11 -2.23
C -0.81 -2.45 1.80
H -0.15 3.52 0.36
C -0.09 -0.66 0.21
C 0.24 0.69 0.10
C -0.52 -0.57 -2.19
N -0.76 -2.65 -1.05

**CNc1c(S(=O)(=O)N[C@H]2CNCCCN[C@@H]2Cl)cc(O)c(F)c1Cl, C13H19Cl2FN4O3S**

Rotational constants (GHz): 0.265, 0.134, 0.127

43
CNc1c(S(=O)(=O)N[C@H]2CNCCCN[C@@H]2Cl)cc(O)c(F)c1Cl
N -3.12 -1.83 -0.06
Cl 3.73 1.54 2.21
C -4.00 0.52 -0.27
C -0.72 -1.21 0.27
H -3.10 2.44 -0.50
O 1.00 -1.19 -3.12
Cl -1.95 -2.46 2.34
H -3.01 1.80 1.14
H -3.68 -0.61 1.56
C 2.62 0.06 0.18
C -1.88 -2.18 0.51
H 0.07 0.63 0.97
C 2.26 2.44 -1.37
H -1.47 0.22 1.70
H 1.25 1.18 -2.76
F 3.35 3.64 0.30
H -3.96 0.29 -1.33
H -0.97 -0.50 -1.64
O 2.11 3.56 -2.11
C 4.05 -1.40 1.58
N -0.45 -1.24 -1.17
H 4.18 -2.48 1.53
C -0.92 0.23 0.75
N 2.77 -1.09 0.94
H 4.08 -1.10 2.62
C -2.92 1.53 0.08
C 1.93 0.07 -1.05
C 3.07 1.32 0.64
H -3.66 -2.67 -0.23
S 1.07 -1.34 -1.71
H -0.98 1.89 -0.42
C -3.97 -0.79 0.52
H -4.98 -1.19 0.55
H 2.54 4.29 -1.66
O 1.64 -2.52 -1.13
H -4.96 1.00 -0.07
H 0.13 -1.64 0.79
H 2.43 -1.88 0.43
C 1.76 1.23 -1.81
H 4.89 -0.94 1.06
H -1.58 -3.15 0.11
N -1.57 1.08 -0.24
C 2.90 2.45 -0.14

**CNc1c(S(C)(=O)=O)c(B(O)O)cc2[nH]c(N)nc12, C9H13BN4O4S**

Rotational constants (GHz): 0.559, 0.269, 0.197

32
CNc1c(S(C)(=O)=O)c(B(O)O)cc2[nH]c(N)nc12
H -1.18 -2.26 -1.04
H 0.56 2.60 1.62
H 1.62 -3.12 -0.93
C 0.59 -3.27 -0.61
C 0.39 1.65 1.14
C 1.19 -0.60 0.52
H 0.61 -3.57 0.44
C -2.16 0.43 -2.66
O -2.53 3.06 1.41
C 3.13 -0.63 1.40
H 3.00 1.26 2.34
H -1.37 -0.21 -3.05
N 2.60 0.59 1.71
H 4.65 -1.90 1.49
O -2.90 -1.44 -1.02
C -0.79 1.39 0.45
N 2.34 -1.38 0.69
C 1.34 0.64 1.15
O -1.82 3.32 -0.81
H -2.54 2.44 2.14
O -3.41 0.91 -0.44
H -1.85 1.48 -2.65
N 4.37 -1.02 1.89
C -0.01 -0.90 -0.17
C -0.97 0.13 -0.17
N -0.21 -2.08 -0.84
H 0.15 -4.07 -1.20
H -2.47 4.03 -0.75
H -3.08 0.30 -3.22
B -1.83 2.58 0.34
H 5.09 -0.32 1.79
S -2.50 -0.05 -1.00